A distorted molecule: calculated positions (Å), relaxed positions (Å), forces (eV/Å, ±0.009) and work on the way back, half of force times distance (eV); atoms in the order of the SMILES, hydrogens last

# O=C(O)C[C@H]1C[C@H]1/C=C\[C@@H]1CO1

atom x y z x0 y0 z0 Fx Fy Fz work
O1 0.430 1.625 -1.268 0.430 1.625 -1.268 0.014 -0.019 -0.001 0.000
C2 0.832 1.878 -0.163 0.832 1.878 -0.163 0.050 0.181 0.088 0.000
O3 0.553 3.043 0.460 0.553 3.043 0.460 -0.053 0.052 -0.031 0.000
C4 1.699 0.994 0.693 1.699 0.994 0.693 -0.552 0.700 -0.703 0.000
C5 1.886 -0.367 0.091 1.886 -0.367 0.091 -0.689 4.098 -1.323 0.000
C6 1.878 -1.331 1.072 2.082 -1.562 0.974 7.882 -8.836 -2.932 1.968
C7 0.784 -1.395 0.232 0.784 -1.395 0.232 -4.077 0.859 -0.741 0.000
C8 -0.452 -1.061 0.983 -0.452 -1.061 0.983 -0.805 0.440 -0.634 0.000
C9 -1.621 -0.734 0.423 -1.621 -0.734 0.423 -0.184 0.040 0.082 0.000
C10 -1.853 -0.614 -1.026 -1.853 -0.614 -1.026 0.010 -0.011 0.061 0.000
C11 -2.876 0.298 -1.537 -2.876 0.298 -1.537 -0.002 -0.007 -0.044 0.000
O12 -3.123 -1.106 -1.494 -3.123 -1.106 -1.494 0.012 0.020 0.001 0.000
H13 0.014 3.555 -0.156 0.014 3.555 -0.156 -0.010 0.018 0.010 0.000
H14 1.243 0.938 1.681 1.243 0.938 1.681 -0.009 0.000 -0.028 0.000
H15 2.654 1.506 0.827 2.654 1.506 0.827 0.031 -0.065 -0.002 0.000
H16 2.401 -0.375 -0.858 2.401 -0.375 -0.858 0.400 -0.311 0.303 0.000
H17 2.052 -1.398 2.043 2.052 -1.398 2.043 -0.142 0.681 4.161 0.000
H18 2.763 -2.334 0.653 2.763 -2.334 0.653 -2.223 2.579 1.415 0.000
H19 0.643 -2.027 -0.633 0.643 -2.027 -0.633 0.354 -0.358 0.350 0.000
H20 -0.395 -1.089 2.065 -0.395 -1.089 2.065 0.010 -0.029 -0.027 0.000
H21 -2.481 -0.535 1.053 -2.481 -0.535 1.053 -0.021 -0.029 -0.029 0.000
H22 -1.022 -0.839 -1.681 -1.022 -0.839 -1.681 0.007 0.002 -0.008 0.000
H23 -3.456 0.884 -0.835 -3.456 0.884 -0.835 -0.002 0.003 0.008 0.000
H24 -2.757 0.717 -2.528 -2.757 0.717 -2.528 -0.001 -0.009 0.023 0.000

Sum of the work: 1.968 eV. Energy above the relaxed shape: 2.403 eV